## Enthalpies of homolysis (computed, gas phase, 298.15 K, some bonds left out, from a machine-learned potential, ±2 kJ/mol)

### CC(C)(N)CC1CC1

bond	radicals formed	enthalpy of homolysis (kJ/mol)
C-H	CC(C)(N)CC1[CH]C1 + hydrogen atom, [H]	455.7
C-H	CC(C)(N)C[C]1CC1 + hydrogen atom, [H]	441.3
C-H	[CH2]C(C)(N)CC1CC1 + hydrogen atom, [H]	425.8
N-H	CC(C)([NH])CC1CC1 + hydrogen atom, [H]	422.0
C-C	[CH2]C(C)(C)N + [CH]1CC1	410.7
C-H	CC(C)(N)[CH]C1CC1 + hydrogen atom, [H]	407.7
C-N	C[C](C)CC1CC1 + amino radical, [NH2]	360.0
C-C	methyl radical, [CH3] + C[C](N)CC1CC1	341.7
C-C	C[C](C)N + [CH2]C1CC1	330.0

### O=C(O)OCCCO

bond	radicals formed	enthalpy of homolysis (kJ/mol)
C-O	O=[C]OCCCO + hydroxyl radical, [OH]	466.8
O-H	[O]C(=O)OCCCO + hydrogen atom, [H]	460.3
O-H	[O]CCCOC(=O)O + hydrogen atom, [H]	445.3
C-O	O=[C]O + [O]CCCO	430.6
C-H	O=C(O)O[CH]CCO + hydrogen atom, [H]	418.5
C-H	O=C(O)OC[CH]CO + hydrogen atom, [H]	417.9
C-O	[CH2]CCOC(=O)O + hydroxyl radical, [OH]	401.7
C-H	O=C(O)OCC[CH]O + hydrogen atom, [H]	401.4
C-C	[CH2]OC(=O)O + [CH2]CO	386.3
C-O	[O]C(=O)O + [CH2]CCO	386.0
C-C	[CH2]COC(=O)O + [CH2]O	373.6

### CCOCC(C)c1nn(C(F)(F)F)c(NO)c1CO

bond	radicals formed	enthalpy of homolysis (kJ/mol)
C-F	CCOCC(C)c1nn([C](F)F)c(NO)c1CO + fluorine atom, [F]	519.4
C-C	CCOCC(C)c1[c]c(NO)n(C(F)(F)F)n1 + [CH2]O	463.0
C-C	C[CH]COCC + OCc1[c]nn(C(F)(F)F)c1NO	462.4
O-H	CCOCC(C)c1nn(C(F)(F)F)c(NO)c1C[O] + hydrogen atom, [H]	439.8
C-H	[CH2]C(COCC)c1nn(C(F)(F)F)c(NO)c1CO + hydrogen atom, [H]	428.3
C-H	[CH2]COCC(C)c1nn(C(F)(F)F)c(NO)c1CO + hydrogen atom, [H]	427.1
C-H	CCO[CH]C(C)c1nn(C(F)(F)F)c(NO)c1CO + hydrogen atom, [H]	401.7
C-H	C[CH]OCC(C)c1nn(C(F)(F)F)c(NO)c1CO + hydrogen atom, [H]	399.9
C-H	CCOC[C](C)c1nn(C(F)(F)F)c(NO)c1CO + hydrogen atom, [H]	376.7
C-N	CCOCC(C)c1nn(C(F)(F)F)[c]c1CO + [NH]O	375.1
C-O	CC[O] + [CH2]C(C)c1nn(C(F)(F)F)c(NO)c1CO	370.3
C-C	methyl radical, [CH3] + [CH2]OCC(C)c1nn(C(F)(F)F)c(NO)c1CO	367.8
C-H	CCOCC(C)c1nn(C(F)(F)F)c(NO)c1[CH]O + hydrogen atom, [H]	365.2
C-O	ethyl radical, [CH2]C + CC(C[O])c1nn(C(F)(F)F)c(NO)c1CO	357.3
C-O	[CH2]c1c(C(C)COCC)nn(C(F)(F)F)c1NO + hydroxyl radical, [OH]	355.0
C-C	CCOC[CH]c1nn(C(F)(F)F)c(NO)c1CO + methyl radical, [CH3]	341.7
C-N	CCOCC(C)C1=N[N]C(NO)=C1CO + F[C](F)F	341.4
C-C	[CH2]OCC + C[CH]c1nn(C(F)(F)F)c(NO)c1CO	324.2
N-H	CCOCC(C)c1nn(C(F)(F)F)c([N]O)c1CO + hydrogen atom, [H]	318.2
O-H	CCOCC(C)c1nn(C(F)(F)F)c(N[O])c1CO + hydrogen atom, [H]	317.3
N-O	CCOCC(C)c1nn(C(F)(F)F)c([NH])c1CO + hydroxyl radical, [OH]	182.5

### CC(C)C1CCN(S)C1

bond	radicals formed	enthalpy of homolysis (kJ/mol)
C-H	[CH2]C(C)C1CCN(S)C1 + hydrogen atom, [H]	427.1
C-H	CC(C)C1[CH]CN(S)C1 + hydrogen atom, [H]	409.5
C-H	C[C](C)C1CCN(S)C1 + hydrogen atom, [H]	408.8
C-H	CC(C)[C]1CCN(S)C1 + hydrogen atom, [H]	404.2
C-H	CC(C)C1[CH]N(S)CC1 + hydrogen atom, [H]	384.1
C-H	CC(C)C1C[CH]N(S)C1 + hydrogen atom, [H]	383.3
C-C	methyl radical, [CH3] + C[CH]C1CCN(S)C1	370.7
C-C	isopropyl radical, C[CH]C + SN1C[CH]CC1	358.5
S-H	CC(C)C1CCN([S])C1 + hydrogen atom, [H]	285.9
N-S	CC(C)C1CC[N]C1 + sulfanyl radical, [SH]	250.4

### CC(=O)OC(CBr)c1ccccc1

bond	radicals formed	enthalpy of homolysis (kJ/mol)
C-H	CC(=O)OC(CBr)c1cc[c]cc1 + hydrogen atom, [H]	472.8
C-H	CC(=O)OC(CBr)c1c[c]ccc1 + hydrogen atom, [H]	471.9
C-H	CC(=O)OC(CBr)c1[c]cccc1 + hydrogen atom, [H]	471.5
C-O	acetyl radical, C[C]=O + [O]C(CBr)c1ccccc1	423.3
C-H	CC(=O)OC([CH]Br)c1ccccc1 + hydrogen atom, [H]	418.1
C-H	[CH2]C(=O)OC(CBr)c1ccccc1 + hydrogen atom, [H]	412.8
C-C	CC(=O)O[CH]CBr + phenyl radical, [c]1ccccc1	410.1
C-C	methyl radical, [CH3] + O=[C]OC(CBr)c1ccccc1	397.2
C-H	CC(=O)O[C](CBr)c1ccccc1 + hydrogen atom, [H]	364.2
C-C	CC(=O)O[CH]c1ccccc1 + [CH2]Br	321.5
C-O	CC([O])=O + BrC[CH]c1ccccc1	316.3
C-Br	[CH2]C(OC(C)=O)c1ccccc1 + bromine atom, [Br]	299.1

### CC(=O)N=CCC(=O)O

bond	radicals formed	enthalpy of homolysis (kJ/mol)
O-H	CC(=O)N=CCC([O])=O + hydrogen atom, [H]	464.4
C-O	CC(=O)N=CC[C]=O + hydroxyl radical, [OH]	458.9
C-H	CC(=O)N=[C]CC(=O)O + hydrogen atom, [H]	415.4
C-H	[CH2]C(=O)N=CCC(=O)O + hydrogen atom, [H]	407.5
C-H	CC(=O)N=C[CH]C(=O)O + hydrogen atom, [H]	363.6
C-C	[CH]=NC(C)=O + [CH2]C(=O)O	363.3
C-C	[CH2]C=NC(C)=O + O=[C]O	334.5
C-N	acetyl radical, C[C]=O + [N]=CCC(=O)O	321.0
C-C	methyl radical, [CH3] + O=[C]N=CCC(=O)O	307.1

### CC(=O)NC1CC(OC(C)=O)CCC1S

bond	radicals formed	enthalpy of homolysis (kJ/mol)
C-H	CC(=O)NC1[CH]C(OC(C)=O)CCC1S + hydrogen atom, [H]	421.4
C-O	CC(=O)NC1CC([O])CCC1S + acetyl radical, C[C]=O	418.1
C-H	CC(=O)NC1CC(OC(C)=O)[CH]CC1S + hydrogen atom, [H]	416.7
C-H	CC(=O)NC1CC(OC(C)=O)C[CH]C1S + hydrogen atom, [H]	412.3
C-H	[CH2]C(=O)OC1CCC(S)C(NC(C)=O)C1 + hydrogen atom, [H]	412.0
C-H	[CH2]C(=O)NC1CC(OC(C)=O)CCC1S + hydrogen atom, [H]	411.7
C-H	CC(=O)NC1C[C](OC(C)=O)CCC1S + hydrogen atom, [H]	407.1
C-N	acetyl radical, C[C]=O + CC(=O)OC1CCC(S)C([NH])C1	404.8
C-N	CC([NH])=O + CC(=O)OC1C[CH]C(S)CC1	401.6
C-C	CC(=O)NC1CC(O[C]=O)CCC1S + methyl radical, [CH3]	394.3
C-H	CC(=O)NC1CC(OC(C)=O)CC[C]1S + hydrogen atom, [H]	392.8
C-H	CC(=O)N[C]1CC(OC(C)=O)CCC1S + hydrogen atom, [H]	388.4
C-O	CC(=O)NC1C[CH]CCC1S + CC([O])=O	378.3
C-C	methyl radical, [CH3] + CC(=O)OC1CCC(S)C(N[C]=O)C1	370.8
S-H	CC(=O)NC1CC(OC(C)=O)CCC1[S] + hydrogen atom, [H]	362.2
C-S	CC(=O)NC1[CH]CCC(OC(C)=O)C1 + sulfanyl radical, [SH]	316.6

### NNc1ccc(Br)cc1

bond	radicals formed	enthalpy of homolysis (kJ/mol)
C-H	NNc1c[c]c(Br)cc1 + hydrogen atom, [H]	476.1
C-H	NNc1[c]cc(Br)cc1 + hydrogen atom, [H]	472.3
C-N	[NH]N + Brc1cc[c]cc1	353.4
C-Br	NNc1cc[c]cc1 + bromine atom, [Br]	347.2
N-H	[NH]Nc1ccc(Br)cc1 + hydrogen atom, [H]	334.8
N-H	N[N]c1ccc(Br)cc1 + hydrogen atom, [H]	315.8
N-N	amino radical, [NH2] + [NH]c1ccc(Br)cc1	225.5